## Isomers (calculated, isolated molecules, 298.15 K, machine-learned potential, ±0.4 kcal/mol)

### C4H4ClF3N2O

isomer: relative enthalpy (kcal/mol)
N#C[C@@](N)(CCl)OC(F)(F)F: 0.0
N#C[C@@](N)(Cl)COC(F)(F)F: 0.0

### C12H17NO2Si

C[Si](C)(C)[C@@H](O)/C=C\C(=O)c1ccncc1: 1.6
C[Si](C)(C)[C@@H](O)/C=C/C(=O)c1ccncc1: 0.0